Conformers of O=C(Nc1cnc(Cl)o1)N1CCC[C@@H](C(F)(F)F)SC1 (computed, isolated molecules, atoms numbered as in the SMILES, hydrogens last, from a machine-learned potential, ±0.4 kJ/mol)

conformer,shape,relative energy (kJ/mol)
1,O1-C2-N3-C4 2°; C2-N3-C4-C5 -5°; O1-C2-N10-C11 -14°; C13-C14-C15-F16 55°,0.00
2,O1-C2-N3-C4 0°; C2-N3-C4-C5 3°; O1-C2-N10-C11 14°; C13-C14-C15-F16 56°,5.57
3,O1-C2-N3-C4 -1°; C2-N3-C4-C5 1°; O1-C2-N10-C11 -173°; C13-C14-C15-F16 63°,9.49
4,O1-C2-N3-C4 1°; C2-N3-C4-C5 -3°; O1-C2-N10-C11 -168°; C13-C14-C15-F16 -50°,9.50
5,O1-C2-N3-C4 2°; C2-N3-C4-C5 -7°; O1-C2-N10-C11 -3°; C13-C14-C15-F16 65°,14.41